Conformers (computed, isolated molecules, atoms numbered as in the SMILES, hydrogens last, ±0.1 kcal/mol)

**CC(=O)OC(=O)c1snnc1[C@@H](CN)Cc1ncnnc1C#N**

conformer: shape | relative energy (kcal/mol)
1: C1-C2-O4-C5 149°; C2-O4-C5-O6 -27°; O4-C5-C7-S8 0°; N10-C11-C12-C13 -41°; C11-C12-C13-N14 -179° | 0.00
2: C1-C2-O4-C5 155°; C2-O4-C5-O6 -30°; O4-C5-C7-S8 -5°; N10-C11-C12-C13 -102°; C11-C12-C13-N14 -169° | 0.49
3: C1-C2-O4-C5 150°; C2-O4-C5-O6 -27°; O4-C5-C7-S8 6°; N10-C11-C12-C13 -46°; C11-C12-C13-N14 -61° | 0.60
4: C1-C2-O4-C5 14°; C2-O4-C5-O6 16°; O4-C5-C7-S8 172°; N10-C11-C12-C13 119°; C11-C12-C13-N14 -167° | 1.91
5: C1-C2-O4-C5 152°; C2-O4-C5-O6 -28°; O4-C5-C7-S8 -10°; N10-C11-C12-C13 -91°; C11-C12-C13-N14 69° | 2.04

**CC(=O)O[C@@H](C[C@@H]1CCCOCC1)C(C)C**

1: C1-C2-O4-C5 179°; C2-O4-C5-C6 108°; O4-C5-C6-C7 -61°; C5-C6-C7-C8 -69°; O4-C5-C14-C15 -179° | 0.00
2: C1-C2-O4-C5 180°; C2-O4-C5-C6 150°; O4-C5-C6-C7 -64°; C5-C6-C7-C8 -67°; O4-C5-C14-C15 -65° | 0.60
3: C1-C2-O4-C5 -179°; C2-O4-C5-C6 85°; O4-C5-C6-C7 -180°; C5-C6-C7-C8 -178°; O4-C5-C14-C15 61° | 0.71
4: C1-C2-O4-C5 -178°; C2-O4-C5-C6 147°; O4-C5-C6-C7 -87°; C5-C6-C7-C8 -177°; O4-C5-C14-C15 -67° | 1.21
5: C1-C2-O4-C5 179°; C2-O4-C5-C6 149°; O4-C5-C6-C7 -62°; C5-C6-C7-C8 -55°; O4-C5-C14-C15 171° | 1.55

**CC(=O)O[C@@](F)(Cl)c1nnsn1**

1: C1-C2-O4-C5 177°; C2-O4-C5-F6 70°; O4-C5-C8-N9 -33° | 0.00
2: C1-C2-O4-C5 179°; C2-O4-C5-F6 174°; O4-C5-C8-N9 -153° | 1.25
3: C1-C2-O4-C5 -177°; C2-O4-C5-F6 -60°; O4-C5-C8-N9 -44° | 2.36
4: C1-C2-O4-C5 -179°; C2-O4-C5-F6 -60°; O4-C5-C8-N9 159° | 2.74
5: C1-C2-O4-C5 19°; C2-O4-C5-F6 -59°; O4-C5-C8-N9 148° | 6.70

**CC(=O)O[C@@H](NO)N1CC[C@@H](N)[C@@H]2C[C@@H](S(C)(=O)=O)OC[C@@H]21**

1: C1-C2-O4-C5 179°; C2-O4-C5-N6 161°; O4-C5-N6-O7 172°; C5-N6-O7-H28 -41°; O4-C5-N8-C9 -36°; hydrogen bond O7-H···N8 2.10 Å | 0.00
2: C1-C2-O4-C5 -172°; C2-O4-C5-N6 136°; O4-C5-N6-O7 -63°; C5-N6-O7-H28 -123°; O4-C5-N8-C9 44° | 0.23
3: C1-C2-O4-C5 -179°; C2-O4-C5-N6 62°; O4-C5-N6-O7 -109°; C5-N6-O7-H28 79°; O4-C5-N8-C9 -56°; hydrogen bond O7-H···O3 1.96 Å | 0.35
4: C1-C2-O4-C5 -174°; C2-O4-C5-N6 115°; O4-C5-N6-O7 175°; C5-N6-O7-H28 -38°; O4-C5-N8-C9 -53°; hydrogen bond O7-H···N8 2.13 Å | 2.44
5: C1-C2-O4-C5 -178°; C2-O4-C5-N6 67°; O4-C5-N6-O7 43°; C5-N6-O7-H28 107°; O4-C5-N8-C9 48°; hydrogen bond N6-H···O3 2.30 Å | 2.79